Enthalpies of isomers, calculated (gas phase, 298.15 K)

C7H15N3O2 (±2 kJ/mol)

| isomer | enthalpy above the lowest of these (kJ/mol) |
| --- | --- |
| CN[C@H]1C[C@@H](C(=O)OC)N[C@H]1N | 60.0 |
| CN[C@H]1CNC[C@H](/C=N\O)[C@H]1O | 230.6 |
| CC(=O)N[C@H]1CN(CN)CCO1 | 52.2 |
| CN(C)CN(C)C(=O)CC(N)=O | 0.0 |
| CC(=O)NN1CCO[C@H](CN)C1 | 132.3 |

C6H8O2S (±0.8 kJ/mol)

| isomer | enthalpy above the lowest of these (kJ/mol) |
| --- | --- |
| C=C(/C=C\C(=O)O)SC | 21.2 |
| C=C(/C=C/C(=O)O)SC | 0.0 |

C14H21FN4O2S (±1.3 kJ/mol)

| isomer | enthalpy above the lowest of these (kJ/mol) |
| --- | --- |
| C=C[C@]1([C@H](O)c2nn[nH]n2)C[C@H]2[C@@H](CCSC[C@@H]2OC)[C@@H]1F | 0.0 |
| C=C[C@]1([C@H](O)c2nn[nH]n2)C[C@H]2[C@H](CCSC[C@H]2OC)[C@H]1F | 16.8 |
| C=C[C@]1([C@H](O)c2nn[nH]n2)C[C@H]2[C@@H](CCSC[C@H]2OC)[C@H]1F | 0.5 |
| C=C[C@]1([C@H](O)c2nn[nH]n2)C[C@H]2[C@@H](CCSC[C@H]2OC)[C@@H]1F | 8.5 |

C6H8BrN3O2 (±2 kJ/mol)

| isomer | enthalpy above the lowest of these (kJ/mol) |
| --- | --- |
| Cc1nncc(N(O)CO)c1Br | 252.5 |
| CCOC(=O)Cc1nnc(Br)[nH]1 | 0.0 |

C5H5ClO2 (±1.5 kJ/mol)

| isomer | enthalpy above the lowest of these (kJ/mol) |
| --- | --- |
| C#CCOC(=O)CCl | 121.0 |
| O=C/C=C/[C@H](Cl)C=O | 61.2 |
| C=CC(=O)CC(=O)Cl | 0.0 |
| C#CCC(=O)OCCl | 106.5 |
| C#C[C@H](Cl)CC(=O)O | 60.9 |
| C=CC(=O)C(=O)CCl | 46.9 |

C15H27NO (±3 kJ/mol)

| isomer | enthalpy above the lowest of these (kJ/mol) |
| --- | --- |
| C1CC[C@]2(COC3CCNCC3)CCC[C@@H]2C1 | 63.6 |
| C[C@H]1[C@H]2CC[C@]23CC[C@]3(C(C)(C)C)[C@@]1(C)NO | 336.9 |
| C1CC[C@H]2CCCOC[C@H]3CCNC[C@]23CC1 | 135.2 |
| CC(C)[C@H]1C[C@H]2OCCCC[C@@]23CC[C@@]3(N)C1 | 116.4 |
| C[C@H]1CC[C@H]([C@@H](O)[C@H]2CCC[C@H]3CC[C@@H]32)NC1 | 127.5 |
| CC(C)(C)[C@H]1CCC[C@@H](C(=O)NC2CCC2)C1 | 29.4 |
| C1CC[C@H]2CC[C@@]2(NCCOC2CCC2)CC1 | 237.1 |
| C1C[C@H]2[C@@H](CCCN3CCCC3)CCO[C@H]2C1 | 94.1 |
| CN(C)[C@H]1CCC[C@]23CCC[C@@H]2CCOC[C@H]13 | 125.4 |
| C1CC[C@H](CN[C@]23CCCC[C@@H]2CCC3)OC1 | 55.6 |
| O[C@H]([C@H]1CC[C@@H]2CCCC[C@H]2C1)[C@@H]1CCCN1 | 0.0 |
| O[C@H](C1CCCCC1)[C@H]1CN[C@@H]2CCC[C@H]2C1 | 29.6 |